**Reaction energies, computed (isolated molecules, 298.15 K, ±0.5 to 1.1 kcal/mol)**

reaction,type,ΔH (kcal/mol)
NCc1cc([N+](=O)[O-])c2cc(F)oc2c1 + water (O) → NCc1ccc2cc(F)oc2c1 + nitric acid (O[N+](=O)[O-]),reverse of the nitration of the aromatic ring with nitric acid,31.0
NCc1ccc2c(Cl)c(F)oc2c1 + hydrogen chloride (Cl) → NCc1ccc2cc(F)oc2c1 + chlorine (ClCl),reverse of the chlorination of the aromatic ring,24.6
methylamine (CN) + Cc1ccc2cc(F)oc2c1 → NCc1ccc2cc(F)oc2c1 + methane (C),reverse of the exchange of groups with methane,-4.1
NC(Cl)c1ccc2cc(F)oc2c1 + hydrogen chloride (Cl) → NCc1ccc2cc(F)oc2c1 + chlorine (ClCl),reverse of the chlorination of a saturated carbon,34.2
COCC(O)OC(=O)CCl + hydrogen chloride (Cl) → COCC(O)OC(C)=O + chlorine (ClCl),reverse of the chlorination of a saturated carbon,22.8
ethane (CC) + COCC(O)OC=O → COCC(O)OC(C)=O + methane (C),reverse of the exchange of groups with methane,-10.5
CC(=O)OC(O)COCCl + hydrogen chloride (Cl) → COCC(O)OC(C)=O + chlorine (ClCl),reverse of the chlorination of a saturated carbon,30.8
COCC(=O)OC(C)=O + hydrogen ([H][H]) → COCC(O)OC(C)=O,reverse of the loss of hydrogen from the alcohol,-16.3
CP(C)c1nnc(CC(=NO)c2cnc3c(n2)CC3)[nH]1 + water (O) → CP(C)c1nnc(CC(=O)c2cnc3c(n2)CC3)[nH]1 + hydroxylamine (NO),reverse of the oxime formation,11.4
CP(CCl)c1nnc(CC(=O)c2cnc3c(n2)CC3)[nH]1 + hydrogen chloride (Cl) → CP(C)c1nnc(CC(=O)c2cnc3c(n2)CC3)[nH]1 + chlorine (ClCl),reverse of the chlorination of a saturated carbon,25.9
CP(C)c1nnc(CC(=O)c2nc3c(nc2[N+](=O)[O-])CC3)[nH]1 + water (O) → CP(C)c1nnc(CC(=O)c2cnc3c(n2)CC3)[nH]1 + nitric acid (O[N+](=O)[O-]),reverse of the nitration of the aromatic ring with nitric acid,20.8
CP(C)c1nnc(CC(O)(C#N)c2cnc3c(n2)CC3)[nH]1 → CP(C)c1nnc(CC(=O)c2cnc3c(n2)CC3)[nH]1 + hydrogen cyanide (C#N),reverse of the addition of hydrogen cyanide to the carbonyl group,10.9
CC(C)C(Cl)C(=NO)C1CO1 + hydrogen chloride (Cl) → CC(C)CC(=NO)C1CO1 + chlorine (ClCl),reverse of the chlorination of a saturated carbon,26.2
CC(C)CC(=NO)C1(Cl)CO1 + hydrogen chloride (Cl) → CC(C)CC(=NO)C1CO1 + chlorine (ClCl),reverse of the chlorination of a saturated carbon,29.6
CC(C)CC(=NO)C(O)CO → CC(C)CC(=NO)C1CO1 + water (O),reverse of the opening of the epoxide with water,23.5
CC(C)CC=NO + methyloxirane (CC1CO1) → CC(C)CC(=NO)C1CO1 + methane (C),reverse of the exchange of groups with methane,-5.7
CCC(F)COC(C)(OC)S(=O)(=O)Nc1nccs1 → COC(C)(OC1CCC1F)S(=O)(=O)Nc1nccs1 + hydrogen ([H][H]),reverse of the opening of the four-membered ring with hydrogen,30.9
COC(C)(OC1CCC1F)S(=O)(=O)Nc1ncc([N+](=O)[O-])s1 + water (O) → COC(C)(OC1CCC1F)S(=O)(=O)Nc1nccs1 + nitric acid (O[N+](=O)[O-]),reverse of the nitration of the aromatic ring with nitric acid,22.1
COC(C)(OC1(Cl)CCC1F)S(=O)(=O)Nc1nccs1 + hydrogen chloride (Cl) → COC(C)(OC1CCC1F)S(=O)(=O)Nc1nccs1 + chlorine (ClCl),reverse of the chlorination of a saturated carbon,31.6
COC(C)(OC(C)C(C)F)S(=O)(=O)Nc1nccs1 → COC(C)(OC1CCC1F)S(=O)(=O)Nc1nccs1 + hydrogen ([H][H]),reverse of the opening of the four-membered ring with hydrogen,32.5
C#CCC(C)S + ethane (CC) → C#CCC(C)(C)S + methane (C),reverse of the exchange of groups with methane,-5.6
C#CC(Cl)C(C)(C)S + hydrogen chloride (Cl) → C#CCC(C)(C)S + chlorine (ClCl),reverse of the chlorination of a saturated carbon,26.4
acetylene (C#C) + CCC(C)(C)S → C#CCC(C)(C)S + methane (C),reverse of the exchange of groups with methane,-8.3
C#CCC(C)(S)CCl + hydrogen chloride (Cl) → C#CCC(C)(C)S + chlorine (ClCl),reverse of the chlorination of a saturated carbon,29.2
CCC(Cl)N=C(CS(C)=O)OC + hydrogen chloride (Cl) → CCCN=C(CS(C)=O)OC + chlorine (ClCl),reverse of the chlorination of a saturated carbon,32.5
CCCNC(CS(C)=O)OC → CCCN=C(CS(C)=O)OC + hydrogen ([H][H]),reverse of the hydrogenation of the C=N bond,12.3
propane (CCC) + CN=C(CS(C)=O)OC → CCCN=C(CS(C)=O)OC + methane (C),reverse of the exchange of groups with methane,-5.4
CCCN=C(OC)C(Cl)S(C)=O + hydrogen chloride (Cl) → CCCN=C(CS(C)=O)OC + chlorine (ClCl),reverse of the chlorination of a saturated carbon,23.8
NCOC(=O)O + aminomethylbenzene (NCc1ccccc1) → NCOC(=O)NCc1ccccc1 + water (O),reverse of the hydrolysis of the C(=O)-N bond,-8.4
CNC(=O)OCN + toluene (Cc1ccccc1) → NCOC(=O)NCc1ccccc1 + methane (C),reverse of the exchange of groups with methane,-3.4
NC(Cl)OC(=O)NCc1ccccc1 + hydrogen chloride (Cl) → NCOC(=O)NCc1ccccc1 + chlorine (ClCl),reverse of the chlorination of a saturated carbon,31.2
NCO + O=C(O)NCc1ccccc1 → NCOC(=O)NCc1ccccc1 + water (O),reverse of the hydrolysis of the C(=O)-O bond,-3.3
CC(=O)OCNC(=O)c1ccc(Cl)c(S)c1 + hydrogen chloride (Cl) → CC(=O)OCNC(=O)c1cccc(S)c1 + chlorine (ClCl),reverse of the chlorination of the aromatic ring,28.8
CC(=O)OCN + O=C(O)c1cccc(S)c1 → CC(=O)OCNC(=O)c1cccc(S)c1 + water (O),reverse of the hydrolysis of the C(=O)-N bond,-4.4
acetic acid (CC(=O)O) + O=C(NCO)c1cccc(S)c1 → CC(=O)OCNC(=O)c1cccc(S)c1 + water (O),reverse of the hydrolysis of the C(=O)-O bond,-2.5
CC(=O)OC(Cl)NC(=O)c1cccc(S)c1 + hydrogen chloride (Cl) → CC(=O)OCNC(=O)c1cccc(S)c1 + chlorine (ClCl),reverse of the chlorination of a saturated carbon,26.3
CN(O)C1([Si](C)(C)C)CC(Cl)NC(N)N1 + hydrogen chloride (Cl) → CN(O)C1([Si](C)(C)C)CCNC(N)N1 + chlorine (ClCl),reverse of the chlorination of a saturated carbon,33.8
NC(CC(=O)O)C(=O)NCCl + hydrogen chloride (Cl) → CNC(=O)C(N)CC(=O)O + chlorine (ClCl),reverse of the chlorination of a saturated carbon,29.6
CC(N)CC(=O)O + CNC=O → CNC(=O)C(N)CC(=O)O + methane (C),reverse of the exchange of groups with methane,-10.1
CNC(=O)C(N)CC(=O)OC + water (O) → CNC(=O)C(N)CC(=O)O + methanol (CO),reverse of the esterification with methanol,5.1
CNC(=O)C(N)C(Cl)C(=O)O + hydrogen chloride (Cl) → CNC(=O)C(N)CC(=O)O + chlorine (ClCl),reverse of the chlorination of a saturated carbon,26.4
CS(=O)(=O)CNS(=O)(=O)CN + 2 water (O) → CS(=O)(=O)CNS(=O)(=O)C[N+](=O)[O-] + 3 hydrogen ([H][H]),reverse of the reduction of the nitro group with hydrogen,114.3
CS(=O)(=O)CNS(=O)(=O)C(Cl)[N+](=O)[O-] + hydrogen chloride (Cl) → CS(=O)(=O)CNS(=O)(=O)C[N+](=O)[O-] + chlorine (ClCl),reverse of the chlorination of a saturated carbon,21.2
O=[N+]([O-])CS(=O)(=O)NCS(=O)(=O)CCl + hydrogen chloride (Cl) → CS(=O)(=O)CNS(=O)(=O)C[N+](=O)[O-] + chlorine (ClCl),reverse of the chlorination of a saturated carbon,24.3